Enthalpies of isomers (computed, isolated molecules, 298.15 K, ±0.2 kcal/mol):

C14H20N4O2S3:

isomer,ΔH relative to the lowest isomer listed (kcal/mol)
CC(C)(C)[C@H]1CSCN[C@H]1NS(=O)(=O)c1ccc2snnc2c1,0.0
CC(C)(C)[C@H]1CSCN[C@@H]1NS(=O)(=O)c1ccc2snnc2c1,1.6

C9H13BrO:

isomer,ΔH relative to the lowest isomer listed (kcal/mol)
C=C(Br)CO/C=C/C1CCC1,0.0
C=C(Br)CO/C=C\C1CCC1,0.4

C11H10N2O2S:

isomer,ΔH relative to the lowest isomer listed (kcal/mol)
C[S@](=O)[C@](O)(C#N)Cc1ccc(C#N)cc1,0.0
C[S@](=O)[C@@](O)(C#N)Cc1ccc(C#N)cc1,2.7

C5H10N2O2S:

isomer,ΔH relative to the lowest isomer listed (kcal/mol)
C[S@](=O)[C@@](O)(C#N)CCN,0.0
C[S@](=O)[C@](O)(C#N)CCN,0.2